A distorted molecule, calculated positions (Å) and forces (eV/Å, ±0.009). Atoms in the order of the SMILES, hydrogens last

# NC[C@H]1C[C@H]1c1ccc(C(F)(F)F)cc1

Energy above the relaxed shape: 0.167 eV

| atom | x (Å) | y (Å) | z (Å) | Fx (eV/Å) | Fy (eV/Å) | Fz (eV/Å) |
| --- | --- | --- | --- | --- | --- | --- |
| N1 | 0.002 | 1.249 | -2.627 | 0.006 | 0.029 | 0.017 |
| C2 | -0.528 | 2.090 | -1.556 | -0.012 | -0.011 | -0.012 |
| C3 | 0.592 | 2.545 | -0.667 | -0.004 | -0.002 | 0.029 |
| C4 | 0.320 | 2.859 | 0.774 | -0.017 | -0.016 | -0.024 |
| C5 | 1.107 | 1.625 | 0.428 | 0.026 | 0.010 | 0.007 |
| C6 | 0.575 | 0.246 | 0.580 | -0.013 | 0.006 | 0.000 |
| C7 | -0.655 | -0.043 | 1.166 | -0.027 | -0.024 | 0.010 |
| C8 | -1.118 | -1.352 | 1.253 | 0.059 | 0.039 | -0.024 |
| C9 | -0.347 | -2.392 | 0.755 | 0.003 | -0.103 | -0.011 |
| C10 | -0.807 | -3.813 | 0.868 | 0.033 | -0.014 | -0.015 |
| F11 | -0.131 | -4.478 | 1.818 | -0.004 | 0.001 | 0.003 |
| F12 | -2.104 | -3.905 | 1.174 | -0.011 | 0.006 | 0.002 |
| F13 | -0.618 | -4.486 | -0.275 | -0.016 | -0.004 | 0.002 |
| C14 | 0.892 | -2.126 | 0.178 | 1.478 | -1.925 | -0.925 |
| C15 | 1.343 | -0.820 | 0.094 | 0.105 | -0.079 | -0.064 |
| H16 | 0.356 | 0.386 | -2.233 | 0.009 | -0.022 | 0.006 |
| H17 | -0.734 | 0.992 | -3.271 | -0.017 | 0.001 | -0.020 |
| H18 | -1.293 | 1.593 | -0.948 | 0.002 | 0.004 | -0.004 |
| H19 | -0.999 | 2.962 | -2.012 | 0.004 | -0.004 | 0.004 |
| H20 | 1.352 | 3.128 | -1.168 | 0.005 | 0.002 | -0.003 |
| H21 | 0.852 | 3.674 | 1.238 | 0.010 | 0.007 | 0.006 |
| H22 | -0.696 | 2.732 | 1.116 | 0.006 | 0.003 | -0.002 |
| H23 | 2.173 | 1.692 | 0.597 | -0.010 | -0.002 | -0.008 |
| H24 | -1.260 | 0.754 | 1.572 | -0.006 | 0.007 | 0.005 |
| H25 | -2.074 | -1.560 | 1.708 | -0.021 | -0.011 | 0.007 |
| H26 | 1.555 | -3.019 | -0.244 | -1.566 | 2.097 | 0.997 |
| H27 | 2.304 | -0.612 | -0.360 | -0.020 | 0.002 | 0.014 |